**Conformers (calculated, isolated molecules, atoms numbered as in the SMILES, hydrogens last, from a machine-learned potential, ±0.004 eV)**

CC[C@]12CCCCCN[C@H]1[C@@H](S(C)(=O)=O)CS2

conformer: shape | ΔE (eV)
1: C1-C2-C3-C4 -54°; C10-C11-S12-C13 -58°; hydrogen bond N9-H···O15 2.15 Å | 0.000
2: C1-C2-C3-C4 -179°; C10-C11-S12-C13 -165°; hydrogen bond N9-H···O14 2.23 Å | 0.024
3: C1-C2-C3-C4 -59°; C10-C11-S12-C13 76° | 0.029
4: C1-C2-C3-C4 -58°; C10-C11-S12-C13 -169°; hydrogen bond N9-H···O14 2.12 Å | 0.042
5: C1-C2-C3-C4 -55°; C10-C11-S12-C13 74° | 0.095

CC(=O)NN1C[C@H](S(C)(=O)=O)CC1=O

1: C1-C2-N4-N5 165°; C2-N4-N5-C6 87°; C6-C7-S8-C9 -59° | 0.000
2: C1-C2-N4-N5 -166°; C2-N4-N5-C6 -83°; C6-C7-S8-C9 -60° | 0.047
3: C1-C2-N4-N5 -165°; C2-N4-N5-C6 -85°; C6-C7-S8-C9 174° | 0.079
4: C1-C2-N4-N5 -167°; C2-N4-N5-C6 -77°; C6-C7-S8-C9 63° | 0.086
5: C1-C2-N4-N5 -167°; C2-N4-N5-C6 -81°; C6-C7-S8-C9 175° | 0.089

CCOc1cc(N)c(C)nc1CCCc1ccccc1CNC

1: C1-C2-O3-C4 176°; C2-O3-C4-C5 4°; C5-C6-N7-H30 -26°; N10-C11-C12-C13 -81°; C11-C12-C13-C14 -64° | 0.000
2: C1-C2-O3-C4 -179°; C2-O3-C4-C5 -1°; C5-C6-N7-H30 -155°; N10-C11-C12-C13 -92°; C11-C12-C13-C14 -178° | 0.070
3: C1-C2-O3-C4 -77°; C2-O3-C4-C5 -7°; C5-C6-N7-H30 -155°; N10-C11-C12-C13 -100°; C11-C12-C13-C14 68° | 0.072
4: C1-C2-O3-C4 179°; C2-O3-C4-C5 3°; C5-C6-N7-H30 155°; N10-C11-C12-C13 -100°; C11-C12-C13-C14 178° | 0.096
5: C1-C2-O3-C4 178°; C2-O3-C4-C5 3°; C5-C6-N7-H30 26°; N10-C11-C12-C13 -99°; C11-C12-C13-C14 -180° | 0.104

C[P@H]CCl

conformer: shape; ΔE (eV)
1: C1-P2-C3-Cl4 -51°; 0.000
2: C1-P2-C3-Cl4 -169°; 0.079

10
C[P@H]CCl conformer 1, 0.000 eV
C 0.474 -1.095 -0.803
P 0.840 0.641 -0.337
C -0.315 0.879 1.075
Cl -2.025 0.432 0.782
H 0.912 -1.758 -0.058
H -0.592 -1.291 -0.880
H 0.953 -1.305 -1.758
H 0.037 1.284 -1.304
H 0.026 0.286 1.920
H -0.310 1.927 1.363

10
C[P@H]CCl conformer 2, 0.079 eV
C -0.053 1.077 1.003
P -0.907 -0.427 0.365
C 0.428 -1.016 -0.770
Cl -0.199 -2.311 -1.823
H 0.384 1.689 0.216
H -0.770 1.677 1.560
H 0.731 0.773 1.695
H -1.670 0.206 -0.641
H 1.245 -1.438 -0.189
H 0.812 -0.230 -1.415

CC(=O)O[C@H]1C[N@]1CCl

conformer: shape | ΔE (eV)
1: C1-C2-O4-C5 178°; C2-O4-C5-C6 -149°; C6-N7-C8-Cl9 -32° | 0.000
2: C1-C2-O4-C5 -180°; C2-O4-C5-C6 96°; C6-N7-C8-Cl9 -36° | 0.084
3: C1-C2-O4-C5 176°; C2-O4-C5-C6 -152°; C6-N7-C8-Cl9 86° | 0.134
4: C1-C2-O4-C5 180°; C2-O4-C5-C6 93°; C6-N7-C8-Cl9 -152° | 0.216
5: C1-C2-O4-C5 -180°; C2-O4-C5-C6 100°; C6-N7-C8-Cl9 86° | 0.220

17
CC(=O)O[C@H]1C[N@]1CCl conformer 1, 0.000 eV
C 2.207 2.012 -0.785
C 1.273 1.148 0.003
O 1.516 0.614 1.052
O 0.079 1.019 -0.630
C -0.818 0.179 0.046
C -1.786 -0.592 -0.755
N -0.616 -1.221 -0.139
C -0.729 -2.104 0.971
Cl -2.099 -1.767 2.124
H 3.057 2.279 -0.169
H 2.547 1.456 -1.657
H 1.691 2.901 -1.138
H -1.097 0.532 1.029
H -1.743 -0.532 -1.832
H -2.754 -0.773 -0.308
H 0.173 -2.035 1.567
H -0.901 -3.115 0.622

17
CC(=O)O[C@H]1C[N@]1CCl conformer 2, 0.084 eV
C -1.690 2.313 1.426
C -1.064 0.956 1.319
O -1.180 0.056 2.106
O -0.326 0.862 0.187
C 0.298 -0.384 0.001
C -0.334 -1.414 -0.850
N 0.762 -0.570 -1.331
C 2.055 -1.106 -1.581
Cl 2.609 -2.428 -0.457
H -2.352 2.473 0.577
H -2.247 2.381 2.353
H -0.917 3.077 1.391
H 0.914 -0.698 0.832
H -1.289 -1.202 -1.306
H -0.115 -2.445 -0.611
H 2.797 -0.322 -1.487
H 2.080 -1.549 -2.570

17
CC(=O)O[C@H]1C[N@]1CCl conformer 3, 0.134 eV
C -2.934 0.888 0.490
C -1.699 0.402 -0.199
O -1.649 -0.416 -1.078
O -0.591 1.002 0.311
C 0.603 0.513 -0.230
C 1.816 0.574 0.594
N 1.107 -0.695 0.370
C 1.717 -1.599 -0.568
Cl 2.933 -2.599 0.262
H -3.808 0.572 -0.069
H -2.910 1.969 0.594
H -2.964 0.457 1.489
H 0.668 0.618 -1.305
H 2.760 0.721 0.083
H 1.750 0.950 1.603
H 0.956 -2.262 -0.966
H 2.245 -1.094 -1.380

17
CC(=O)O[C@H]1C[N@]1CCl conformer 4, 0.216 eV
C -1.295 2.536 -1.415
C -0.671 1.774 -0.288
O -0.507 2.174 0.834
O -0.299 0.537 -0.694
C 0.301 -0.239 0.308
C -0.513 -1.159 1.119
N 0.324 -1.634 -0.005
C 1.524 -2.316 0.408
Cl 2.779 -2.137 -0.838
H -2.191 2.019 -1.752
H -1.544 3.536 -1.079
H -0.604 2.579 -2.254
H 1.181 0.217 0.741
H -1.575 -1.226 0.940
H -0.177 -1.363 2.128
H 1.317 -3.376 0.515
H 1.951 -1.923 1.334

CC(=O)O[C@H]1C[N@@]1CCl

1: C1-C2-O4-C5 178°; C2-O4-C5-C6 99°; C6-N7-C8-Cl9 159° | 0.000
2: C1-C2-O4-C5 178°; C2-O4-C5-C6 98°; C6-N7-C8-Cl9 -88° | 0.012
3: C1-C2-O4-C5 -7°; C2-O4-C5-C6 -166°; C6-N7-C8-Cl9 159° | 0.152
4: C1-C2-O4-C5 -5°; C2-O4-C5-C6 -157°; C6-N7-C8-Cl9 -86° | 0.218
5: C1-C2-O4-C5 3°; C2-O4-C5-C6 87°; C6-N7-C8-Cl9 -86° | 0.252

17
CC(=O)O[C@H]1C[N@@]1CCl conformer 1, 0.000 eV
C -0.675 1.609 2.183
C -1.151 0.971 0.916
O -2.173 1.214 0.336
O -0.260 0.044 0.483
C -0.648 -0.641 -0.684
C -0.068 -0.175 -1.957
N 0.371 -1.431 -1.317
C 1.692 -1.403 -0.748
Cl 1.844 -2.687 0.475
H -0.538 0.847 2.947
H -1.402 2.343 2.510
H 0.289 2.084 2.015
H -1.632 -1.078 -0.616
H -0.595 -0.287 -2.892
H 0.595 0.678 -1.875
H 2.411 -1.617 -1.532
H 1.939 -0.470 -0.244

17
CC(=O)O[C@H]1C[N@@]1CCl conformer 2, 0.012 eV
C 0.708 -2.665 -0.679
C 1.101 -1.415 0.045
O 2.195 -1.147 0.459
O 0.035 -0.587 0.191
C 0.316 0.597 0.906
C 0.584 1.819 0.128
N -0.689 1.626 0.842
C -1.839 1.369 0.016
Cl -2.574 2.922 -0.452
H -0.103 -3.159 -0.147
H 1.566 -3.322 -0.750
H 0.346 -2.413 -1.673
H 0.763 0.412 1.871
H 0.558 1.704 -0.949
H 1.227 2.594 0.515
H -1.613 0.846 -0.911
H -2.580 0.819 0.586

17
CC(=O)O[C@H]1C[N@@]1CCl conformer 3, 0.152 eV
C -1.677 -1.472 0.445
C -1.153 -1.097 -0.912
O -1.774 -1.182 -1.929
O 0.147 -0.657 -0.994
C 0.874 -0.439 0.177
C 2.111 0.334 -0.004
N 0.958 0.908 0.722
C 0.277 1.945 -0.012
Cl -1.377 2.148 0.626
H -1.150 -2.349 0.819
H -2.730 -1.705 0.339
H -1.544 -0.659 1.156
H 0.803 -1.223 0.915
H 2.987 0.138 0.595
H 2.285 0.690 -1.012
H 0.796 2.884 0.145
H 0.167 1.736 -1.075

17
CC(=O)O[C@H]1C[N@@]1CCl conformer 4, 0.218 eV
C 1.409 -1.367 -1.057
C 0.454 -0.440 -1.758
O 0.016 -0.625 -2.855
O 0.078 0.698 -1.095
C 0.513 0.883 0.221
C -0.304 1.796 1.030
N -0.280 0.354 1.325
C -1.485 -0.353 0.968
Cl -2.649 -0.227 2.306
H 2.389 -0.896 -0.979
H 1.494 -2.270 -1.650
H 1.077 -1.605 -0.049
H 1.582 0.812 0.355
H -1.193 2.178 0.544
H 0.148 2.432 1.775
H -1.985 0.038 0.083
H -1.264 -1.409 0.838